## Bonds broken and formed (calculated, isolated molecules, 298.15 K, bond dissociation enthalpies in kJ/mol, machine-learned potential, ±2 kJ/mol)

CSc1cnc(C(C)C)nc1 + BrBr -> CC(C)Br + CSc1cnc(Br)nc1
Broken: C-C in CSc1cnc(C(C)C)nc1 422.8, Br-Br in BrBr 192.5
Formed: C-Br in CC(C)Br 297.8, C-Br in CSc1cnc(Br)nc1 327.2
ΔH = 615.3 - 625.0 = -9.7 kJ/mol

CSc1cnc(CN)nc1 + ClCl -> Cl + NCc1ncc(SCCl)cn1
Broken: H-C in CSc1cnc(CN)nc1 395.4, Cl-Cl in ClCl 242.0
Formed: H-Cl in Cl 431.1, C-Cl in NCc1ncc(SCCl)cn1 318.4
ΔH = 637.4 - 749.5 = -112.1 kJ/mol